Calculated reaction energies (isolated molecules, 298.15 K, ±0.7 kcal/mol)

reaction: type | reaction enthalpy (kcal/mol) | Gibbs energy of reaction (kcal/mol)
CC(=N)c1ccc(N)cc1 + CF ⇌ N=C(CF)c1ccc(N)cc1 + C: reverse of the exchange of groups with methane | -4.1 | -2.7
N=C(CF)c1ccc(N)c(Cl)c1 + Cl ⇌ N=C(CF)c1ccc(N)cc1 + ClCl: reverse of the chlorination of the aromatic ring | 27.8 | 27.2
CCC(C)(C)C + CCSC ⇌ CSC(C)CC(C)(C)C + C: reverse of the exchange of groups with methane | -2.9 | 0.0
CSC(CCl)CC(C)(C)C + Cl ⇌ CSC(C)CC(C)(C)C + ClCl: reverse of the chlorination of a saturated carbon | 29.7 | 29.4
OCCC1CC(Cl)CC1F + Cl ⇌ OCCC1CCCC1F + ClCl: reverse of the chlorination of a saturated carbon | 30.5 | 29.3
CCC1CCCC1F + CO ⇌ OCCC1CCCC1F + C: reverse of the exchange of groups with methane | -6.1 | -4.0
CC(=O)CCc1ccccc1 + CC1CCC1 ⇌ CC(=O)CC(c1ccccc1)C1CCC1 + C: reverse of the exchange of groups with methane | -4.8 | -2.6
CC(=O)CC(c1cccc(Cl)c1)C1CCC1 + Cl ⇌ CC(=O)CC(c1ccccc1)C1CCC1 + ClCl: reverse of the chlorination of the aromatic ring | 29.7 | 29.0